A distorted molecule, computed positions (Å), relaxed positions (Å), forces (eV/Å, ±0.009) and work on the way back, half of force times distance (eV). Atoms in the order of the SMILES, hydrogens last

## C/C(C=O)=C\CCl

atom,x (Å),y (Å),z (Å),x0 (Å),y0 (Å),z0 (Å),Fx (eV/Å),Fy (eV/Å),Fz (eV/Å),work (eV)
C1,-0.500,1.140,1.139,-0.534,0.867,1.211,6.728,-12.020,4.427,1.686
C2,0.106,0.503,0.062,0.121,0.576,-0.099,4.903,-0.877,-7.838,0.636
C3,0.747,1.678,-0.691,0.735,1.725,-0.799,0.821,-5.491,-3.340,0.046
O4,0.547,2.785,-0.462,0.709,2.858,-0.374,-1.047,5.837,2.294,0.229
C5,0.314,-0.686,-0.720,0.219,-0.611,-0.717,-0.516,4.613,-1.545,0.195
C6,-0.394,-1.840,-0.416,-0.326,-1.906,-0.235,-1.144,-1.192,6.809,0.617
Cl7,0.880,-2.950,0.108,1.020,-3.040,0.115,1.483,-1.539,0.553,0.175
H8,-1.317,1.362,0.961,-1.359,1.565,1.070,-13.334,6.006,-2.610,0.747
H9,0.182,1.360,1.810,0.177,1.358,1.873,2.462,2.502,3.311,0.096
H10,-0.976,0.004,1.675,-0.908,-0.028,1.699,1.106,2.581,-0.392,-0.008
H11,1.208,1.502,-1.695,1.227,1.485,-1.758,0.406,-0.894,0.395,-0.001
H12,0.825,-0.818,-1.795,0.750,-0.653,-1.662,-0.525,1.437,2.712,0.319
H13,-0.919,-2.513,-0.995,-0.931,-2.388,-0.999,-1.657,-0.135,-1.854,0.005
H14,-0.901,-1.614,0.675,-0.903,-1.812,0.676,0.311,-0.827,-2.925,0.080

Sum of the work: 4.821 eV. Energy above the relaxed shape: 5.658 eV